# Computed geometry (gas phase, Å, at the energy minimum)

25
C9H11N3O2
H -1.65 1.15 -2.84
C 0.89 0.68 2.99
H 1.06 1.93 1.25
O 0.80 2.28 -2.39
C 0.41 1.42 -3.17
O -1.16 -1.35 -1.45
N -0.16 0.48 -0.51
H -0.96 -1.80 0.69
C 0.69 1.00 1.66
H -0.86 -2.67 4.16
C 0.42 -0.52 3.51
N 0.98 1.25 -4.38
H 1.77 1.81 -4.62
C -0.45 -1.11 1.34
C -0.76 0.52 -2.86
H 0.22 1.38 -0.78
C -0.25 -1.42 2.68
H -0.91 -0.24 -3.63
N -0.67 -2.66 3.17
H 0.71 0.50 -4.99
H 0.58 -0.77 4.55
H 1.41 1.37 3.63
H -1.42 -3.08 2.65
C -0.70 -0.23 -1.53
C 0.02 0.09 0.83
SMILES: NC(=O)CC(=O)Nc1cccc(N)c1

24
C9H10N2O3
H -3.38 0.08 -2.75
C -1.33 0.19 -1.50
H 1.74 1.53 -0.98
N 0.37 -0.32 0.20
C 0.51 -1.85 2.07
O 2.31 -0.26 2.16
H 2.10 -0.39 4.62
H -1.99 -0.56 -1.09
C -0.85 1.91 -3.15
H 1.30 -0.09 0.54
N 1.46 -0.97 4.12
C 0.78 1.37 -1.44
H 1.08 -2.67 1.64
H -1.16 2.47 -4.01
C -0.30 -1.22 0.94
O -2.90 0.77 -3.22
C -1.70 0.94 -2.61
H -0.21 -2.28 2.76
C 0.39 2.11 -2.55
C 1.50 -0.95 2.77
H 0.77 -1.49 4.62
C -0.08 0.41 -0.92
O -1.45 -1.59 0.75
H 1.06 2.86 -2.95
SMILES: NC(=O)CC(=O)Nc1cccc(O)c1

28
C11H14N2O
H 2.99 0.18 2.78
N -1.68 -0.10 -3.65
H -2.65 -0.72 1.34
C 3.58 -0.07 0.67
H -1.45 -1.04 -3.94
H 3.16 -0.53 -0.21
C -0.94 -0.58 2.65
H 1.08 0.33 -0.49
H 0.90 -0.38 3.73
H 2.64 1.89 0.24
C 0.52 0.07 0.41
H -3.65 -0.83 -3.17
C 3.27 1.37 0.94
H 4.55 -0.45 0.96
H 4.03 1.97 1.41
C -2.69 -0.27 -1.37
C 2.62 0.29 1.77
H -1.51 -0.84 3.54
C -2.92 -0.08 -2.87
C -0.85 -0.19 0.29
N -1.40 -0.12 -0.99
H -1.78 0.46 -4.49
H -3.39 0.89 -2.98
C -1.59 -0.52 1.43
H -0.78 0.09 -1.76
O -3.64 -0.52 -0.64
C 0.42 -0.32 2.77
C 1.17 0.01 1.64
SMILES: NCC(=O)Nc1cccc(C2CC2)c1